Computed bond lengths and angles (gas phase, atoms numbered as in the SMILES, hydrogens last)

**CC(C)(C)/C=N\C(=O)CCC#N**

bond: length (Å)
- C1-C2: 1.525
- C2-C3: 1.535
- C2-C4: 1.530
- C2-C5: 1.513
- C5=N6: 1.269
- N6-C7: 1.388
- C7=O8: 1.211
- C7-C9: 1.515
- C9-C10: 1.525
- C10-C11: 1.463
- C11#N12: 1.156

angle: value (degrees)
- C1-C2-C3: 110.1
- C1-C2-C4: 109.5
- C1-C2-C5: 113.6
- C3-C2-C4: 109.6
- C3-C2-C5: 106.6
- C4-C2-C5: 107.3
- C2-C5-N6: 130.4
- C5-N6-C7: 127.3
- N6-C7-O8: 123.0
- N6-C7-C9: 113.6
- O8-C7-C9: 122.7
- C7-C9-C10: 112.0
- C9-C10-C11: 111.9
- C10-C11-N12: 178.0

**CC(C)(C)/C=N/C(=O)COC(F)(F)F**

bond: length (Å)
- C1-C2: 1.521
- C2-C3: 1.532
- C2-C4: 1.532
- C2-C5: 1.499
- C5=N6: 1.270
- N6-C7: 1.395
- C7=O8: 1.208
- C7-C9: 1.519
- C9-O10: 1.429
- O10-C11: 1.338
- C11-F12: 1.343
- C11-F13: 1.336
- C11-F14: 1.318

angle: value (degrees)
- C1-C2-C3: 110.6
- C1-C2-C4: 110.6
- C1-C2-C5: 111.4
- C3-C2-C4: 109.5
- C3-C2-C5: 107.4
- C4-C2-C5: 107.3
- C2-C5-N6: 123.4
- C5-N6-C7: 118.8
- N6-C7-O8: 124.5
- N6-C7-C9: 114.8
- O8-C7-C9: 120.4
- C7-C9-O10: 113.5
- C9-O10-C11: 114.7
- O10-C11-F12: 112.4